Conformers of CS[C@]1(O)CC[C@@H]2C[C@H](Cl)C[C@H]2S1 (calculated, gas phase, atoms numbered as in the SMILES, hydrogens last, ±0.1 kcal/mol):

conformer: shape | relative energy (kcal/mol)
1: C1-S2-C3-O4 70°; S2-C3-O4-H17 46°; S2 on C3 axial; O4 on C3 equatorial; C8 on C7 equatorial; C11 on C12 equatorial | 0.00
2: C1-S2-C3-O4 -60°; S2-C3-O4-H17 -47°; S2 on C3 axial; O4 on C3 equatorial; C8 on C7 equatorial; C11 on C12 equatorial | 0.80
3: C1-S2-C3-O4 -55°; S2-C3-O4-H17 177°; S2 on C3 axial; O4 on C3 equatorial; C8 on C7 equatorial; C11 on C12 equatorial | 1.21
4: C1-S2-C3-O4 48°; S2-C3-O4-H17 63° | 3.03